## Tautomeric equilibria, computed (gas phase, 298.15 K, ±1.4 to 4 kJ/mol)

tautomer A,tautomer B,ΔH (A to B) (kJ/mol),ΔG (A to B) (kJ/mol)
O=C1C=CN=CC1S,Oc1ccncc1S,-103.0,-99.7
O=C1CC=NCC1=S,Oc1ccncc1S,-134.8,-130.2
O=C1C=CNCC1=S,Oc1ccncc1S,-110.7,-108.2
OC1C=CN=CC1=S,Oc1ccncc1S,-151.1,-150.0
CCNC[Si](C)(C(=CO)C(C)(F)F)c1occ(CCO)c1N,CCNC[Si](C)(c1occ(CCO)c1N)C(C=O)C(C)(F)F,-26.6,-25.5
CC(C)C=C(O)SCOc1ccccc1,CC(C)CC(=O)SCOc1ccccc1,-74.8,-74.8
CC(C)(C)CCCC=[N+]([O-])O,CC(C)(C)CCCC[N+](=O)[O-],-49.2,-48.7
CSCN=C(O)c1cccc(C)c1,CSCNC(=O)c1cccc(C)c1,-48.7,-49.9
N#CN=C(O)NCF,N#CNC(=O)NCF,-28.0,-30.5
N#CNC(O)=NCF,N#CNC(=O)NCF,-73.3,-74.3
C=CC=C(C(O)=CF)N(C)C,C=CC=C(C(=O)CF)N(C)C,-34.0,-36.1
[O-][N+](O)=C1CCN1,O=[N+]([O-])C1CCN1,-57.9,-55.6
O=C(Cc1ccc(Cl)cc1)C(O)=C=[N+]([O-])O,O=C(Cc1ccc(Cl)cc1)C(=O)C[N+](=O)[O-],-161.4,-161.0
O=C(Cc1ccc(Cl)cc1)C(O)=C[N+](=O)[O-],O=C(Cc1ccc(Cl)cc1)C(=O)C[N+](=O)[O-],3.2,-1.0
O=[N+]([O-])C=C(O)C(O)=Cc1ccc(Cl)cc1,O=C(Cc1ccc(Cl)cc1)C(=O)C[N+](=O)[O-],-9.1,-14.4
O=C(C[N+](=O)[O-])C(O)=Cc1ccc(Cl)cc1,O=C(Cc1ccc(Cl)cc1)C(=O)C[N+](=O)[O-],3.4,1.4
O=C(CO)C(O)=CO,O=CC(O)C(=O)CO,9.1,9.1
O=CC(O)C(O)=CO,O=CC(O)C(=O)CO,-28.5,-29.0
O=CC(O)C(O)C=O,O=CC(O)C(=O)CO,-7.5,-8.5
OC=C(O)C(O)=CO,O=CC(O)C(=O)CO,-53.9,-56.3
NC1=NNC(=S)C1,Nc1cc(S)[nH]n1,-13.9,-15.8
N=C1CC(S)=NN1,Nc1cc(S)[nH]n1,-56.8,-57.6
Nc1cc(S)n[nH]1,Nc1cc(S)[nH]n1,-10.0,-8.3
NC1=NN=C(S)C1,Nc1cc(S)[nH]n1,-52.1,-52.9